Computed deprotonation enthalpies (gas phase, 298.15 K, ±0.5 kcal/mol):

**COC1(N)CCCOC1NO**

ion formed	atom	deprotonation enthalpy (kcal/mol)
COC1([NH-])CCCOC1NO	N	370.7
COC1(N)CCCOC1N[O-]	O	371.7

**CN(C)CC(Cl)C(=O)O**

ion formed	atom	deprotonation enthalpy (kcal/mol)
CN(C)CC(Cl)C(=O)[O-]	O	336.2
CN(C)C[C-](Cl)C(=O)O	C	356.3

**Nc1nc(Cl)c[nH]1**

ion formed	atom	deprotonation enthalpy (kcal/mol)
Nc1nc(Cl)c[n-]1	N	341.0
[NH-]c1nc(Cl)c[nH]1	N	355.4

**O=CNC(=S)NCF**

ion formed	atom	deprotonation enthalpy (kcal/mol)
O=CNC(=S)[N-]CF	N	328.5
O=C[N-]C(=S)NCF	N	332.8

**CN(c1nnc2ncccc2n1)c1cccc2c1CCN2**

ion formed	atom	deprotonation enthalpy (kcal/mol)
CN(c1nnc2ncccc2n1)c1cccc2c1CC[N-]2	N	358.0